# Computed bond lengths and angles (isolated molecules, atoms numbered as in the SMILES, hydrogens last)

## O=CCC(=O)OCc1ccc([N+](=O)[O-])cc1

bond	length (Å)
O1=C2	1.205
C2-C3	1.511
C3-C4	1.504
C4=O5	1.201
C4-O6	1.342
O6-C7	1.436
C7-C8	1.499
C8:C9	1.396
C9:C10	1.387
C10:C11	1.388
C11-N12	1.469
N12=O13	1.222
N12-O14	1.222
C11:C15	1.384
C15:C16	1.389
C16:C8	1.392

angle	value (degrees)
O1-C2-C3	124.2
C2-C3-C4	111.2
C3-C4-O5	124.9
C3-C4-O6	110.2
O5-C4-O6	124.9
C4-O6-C7	116.0
O6-C7-C8	108.2
C7-C8-C9	120.0
C7-C8-C16	120.2
C9-C8-C16	119.8
C8-C9-C10	120.3
C9-C10-C11	118.6
C10-C11-N12	118.9
C10-C11-C15	122.4

## C#C[C@H]1NC(=O)[C@H]1F

bond	length (Å)
C1#C2	1.204
C2-C3	1.455
C3-N4	1.466
N4-C5	1.371
C5=O6	1.196
C5-C7	1.546
C7-F8	1.356
C7-C3	1.562

angle	value (degrees)
C1-C2-C3	179.7
C2-C3-N4	115.4
C2-C3-C7	115.2
N4-C3-C7	86.4
C3-N4-C5	96.5
N4-C5-O6	133.7
N4-C5-C7	90.4
O6-C5-C7	135.9
C5-C7-F8	115.8
C5-C7-C3	85.9
F8-C7-C3	116.1

## C#C[C@H]1NC(=O)[C@@H]1F

bond	length (Å)
C1#C2	1.205
C2-C3	1.456
C3-N4	1.466
N4-C5	1.369
C5=O6	1.197
C5-C7	1.546
C7-F8	1.361
C7-C3	1.555

angle	value (degrees)
C1-C2-C3	179.5
C2-C3-N4	115.6
C2-C3-C7	116.9
N4-C3-C7	86.6
C3-N4-C5	96.6
N4-C5-O6	133.7
N4-C5-C7	90.5
O6-C5-C7	135.9
C5-C7-F8	115.5
C5-C7-C3	86.1
F8-C7-C3	115.0